Conformers, calculated (isolated molecules, atoms numbered as in the SMILES, hydrogens last, machine-learned potential, ±0.4 kJ/mol):

COC(=O)c1c[nH]cc1CCc1nnco1

| conformer | shape | energy above the lowest (kJ/mol) |
| --- | --- | --- |
| 1 | C1-O2-C3-O4 0°; O2-C3-C5-C6 5°; C8-C9-C10-C11 101°; C9-C10-C11-C12 -69°; C10-C11-C12-N13 -21° | 0.00 |
| 2 | C1-O2-C3-O4 0°; O2-C3-C5-C6 -5°; C8-C9-C10-C11 -99°; C9-C10-C11-C12 57°; C10-C11-C12-N13 63° | 1.28 |
| 3 | C1-O2-C3-O4 0°; O2-C3-C5-C6 -3°; C8-C9-C10-C11 -102°; C9-C10-C11-C12 54°; C10-C11-C12-N13 72° | 1.30 |
| 4 | C1-O2-C3-O4 1°; O2-C3-C5-C6 2°; C8-C9-C10-C11 104°; C9-C10-C11-C12 -56°; C10-C11-C12-N13 117° | 2.09 |
| 5 | C1-O2-C3-O4 -1°; O2-C3-C5-C6 -2°; C8-C9-C10-C11 -105°; C9-C10-C11-C12 177°; C10-C11-C12-N13 -111° | 4.95 |

COC(=O)c1c[nH]cc1S(=O)(=O)CC#C[C@H]1CCCc2ccoc21

| conformer | shape | energy above the lowest (kJ/mol) |
| --- | --- | --- |
| 1 | C1-O2-C3-O4 1°; O2-C3-C5-C6 21°; C8-C9-S10-O11 -136°; C9-S10-C13-C14 -55° | 0.00 |
| 2 | C1-O2-C3-O4 0°; O2-C3-C5-C6 -18°; C8-C9-S10-O11 1°; C9-S10-C13-C14 45° | 0.08 |
| 3 | C1-O2-C3-O4 0°; O2-C3-C5-C6 -19°; C8-C9-S10-O11 1°; C9-S10-C13-C14 47° | 0.15 |
| 4 | C1-O2-C3-O4 1°; O2-C3-C5-C6 7°; C8-C9-S10-O11 -120°; C9-S10-C13-C14 -40° | 3.40 |
| 5 | C1-O2-C3-O4 5°; O2-C3-C5-C6 -162°; C8-C9-S10-O11 -140°; C9-S10-C13-C14 -52° | 7.41 |